# Conformers, computed (isolated molecules, atoms numbered as in the SMILES, hydrogens last, ±0.004 eV)

## CC(C)(C)C(=N)C[N+](=O)[O-]

{"conformer": "1", "shape": "C1-C2-C5-N6 -11°; C2-C5-C7-N8 152°; C5-C7-N8-O9 -104°; hydrogen bond N6-H···O10 2.18 Å", "delta_e_ev": 0.000}
{"conformer": "2", "shape": "C1-C2-C5-N6 -12°; C2-C5-C7-N8 59°; C5-C7-N8-O9 66°", "delta_e_ev": 0.028}
{"conformer": "3", "shape": "C1-C2-C5-N6 0°; C2-C5-C7-N8 121°; C5-C7-N8-O9 -54°", "delta_e_ev": 0.052}
{"conformer": "4", "shape": "C1-C2-C5-N6 74°; C2-C5-C7-N8 87°; C5-C7-N8-O9 -63°", "delta_e_ev": 0.107}

## CCOCO

{"conformer": "1", "shape": "C1-C2-O3-C4 -180°; C2-O3-C4-O5 69°; O3-C4-O5-H13 65°", "delta_e_ev": 0.000}
{"conformer": "2", "shape": "C1-C2-O3-C4 -85°; C2-O3-C4-O5 -71°; O3-C4-O5-H13 -61°", "delta_e_ev": 0.042}
{"conformer": "3", "shape": "C1-C2-O3-C4 -98°; C2-O3-C4-O5 69°; O3-C4-O5-H13 64°", "delta_e_ev": 0.057}
{"conformer": "4", "shape": "C1-C2-O3-C4 173°; C2-O3-C4-O5 71°; O3-C4-O5-H13 -84°", "delta_e_ev": 0.083}
{"conformer": "5", "shape": "C1-C2-O3-C4 -177°; C2-O3-C4-O5 -179°; O3-C4-O5-H13 -59°", "delta_e_ev": 0.112}

## CC(=O)[C@@]1(/C(C)=N/OC(C)C)CCSCC[C@@H](O)C1

{"conformer": "1", "shape": "C1-C2-C4-C5 42°; C2-C4-C5-C6 67°; C5-N7-O8-C9 172°; N7-O8-C9-C10 167°; C16-C17-O18-H42 -176°; hydrogen bond O18-H···N7 2.10 Å", "delta_e_ev": 0.000}
{"conformer": "2", "shape": "C1-C2-C4-C5 65°; C2-C4-C5-C6 62°; C5-N7-O8-C9 177°; N7-O8-C9-C10 167°; C16-C17-O18-H42 73°", "delta_e_ev": 0.086}
{"conformer": "3", "shape": "C1-C2-C4-C5 -52°; C2-C4-C5-C6 -56°; C5-N7-O8-C9 178°; N7-O8-C9-C10 168°; C16-C17-O18-H42 76°", "delta_e_ev": 0.113}
{"conformer": "4", "shape": "C1-C2-C4-C5 47°; C2-C4-C5-C6 62°; C5-N7-O8-C9 177°; N7-O8-C9-C10 -66°; C16-C17-O18-H42 72°", "delta_e_ev": 0.131}
{"conformer": "5", "shape": "C1-C2-C4-C5 41°; C2-C4-C5-C6 58°; C5-N7-O8-C9 -177°; N7-O8-C9-C10 -167°; C16-C17-O18-H42 61°; hydrogen bond O18-H···O3 2.22 Å", "delta_e_ev": 0.148}

## CC(=O)[C@@]1(/C(C)=N/OC(C)C)CCSCC[C@H](O)C1

{"conformer": "1", "shape": "C1-C2-C4-C5 61°; C2-C4-C5-C6 51°; C5-N7-O8-C9 -177°; N7-O8-C9-C10 -168°; C16-C17-O18-H42 69°", "delta_e_ev": 0.000}
{"conformer": "2", "shape": "C1-C2-C4-C5 -71°; C2-C4-C5-C6 -55°; C5-N7-O8-C9 -178°; N7-O8-C9-C10 -168°; C16-C17-O18-H42 171°", "delta_e_ev": 0.027}
{"conformer": "3", "shape": "C1-C2-C4-C5 77°; C2-C4-C5-C6 57°; C5-N7-O8-C9 -176°; N7-O8-C9-C10 -167°; C16-C17-O18-H42 54°", "delta_e_ev": 0.086}
{"conformer": "4", "shape": "C1-C2-C4-C5 60°; C2-C4-C5-C6 53°; C5-N7-O8-C9 -178°; N7-O8-C9-C10 70°; C16-C17-O18-H42 55°", "delta_e_ev": 0.088}

## CC(=O)[C@@]1(/C(C)=N\OC(C)C)CCSCC[C@@H](O)C1

{"conformer": "1", "shape": "C1-C2-C4-C5 130°; C2-C4-C5-C6 132°; C5-N7-O8-C9 166°; N7-O8-C9-C10 -63°; C16-C17-O18-H42 68°", "delta_e_ev": 0.000}
{"conformer": "2", "shape": "C1-C2-C4-C5 139°; C2-C4-C5-C6 121°; C5-N7-O8-C9 -180°; N7-O8-C9-C10 -167°; C16-C17-O18-H42 -62°", "delta_e_ev": 0.051}
{"conformer": "3", "shape": "C1-C2-C4-C5 35°; C2-C4-C5-C6 -114°; C5-N7-O8-C9 -178°; N7-O8-C9-C10 64°; C16-C17-O18-H42 63°", "delta_e_ev": 0.057}
{"conformer": "4", "shape": "C1-C2-C4-C5 128°; C2-C4-C5-C6 130°; C5-N7-O8-C9 164°; N7-O8-C9-C10 166°; C16-C17-O18-H42 -51°", "delta_e_ev": 0.099}
{"conformer": "5", "shape": "C1-C2-C4-C5 -53°; C2-C4-C5-C6 146°; C5-N7-O8-C9 -177°; N7-O8-C9-C10 -167°; C16-C17-O18-H42 -60°", "delta_e_ev": 0.147}

## CSN(C(=O)O)P(C)C

{"conformer": "1", "shape": "C1-S2-N3-C4 -75°; S2-N3-C4-O5 7°; N3-C4-O6-H13 -178°; S2-N3-P7-C8 -49°", "delta_e_ev": 0.000}
{"conformer": "2", "shape": "C1-S2-N3-C4 73°; S2-N3-C4-O5 -4°; N3-C4-O6-H13 0°; S2-N3-P7-C8 53°", "delta_e_ev": 0.015}
{"conformer": "3", "shape": "C1-S2-N3-C4 -94°; S2-N3-C4-O5 179°; N3-C4-O6-H13 -3°; S2-N3-P7-C8 128°", "delta_e_ev": 0.016}
{"conformer": "4", "shape": "C1-S2-N3-C4 89°; S2-N3-C4-O5 173°; N3-C4-O6-H13 179°; S2-N3-P7-C8 134°", "delta_e_ev": 0.032}
{"conformer": "5", "shape": "C1-S2-N3-C4 84°; S2-N3-C4-O5 167°; N3-C4-O6-H13 179°; S2-N3-P7-C8 46°", "delta_e_ev": 0.033}